Computed bonds broken and formed (isolated molecules, 298.15 K, bond dissociation enthalpies in kJ/mol, ±2 kJ/mol)

CS(=O)(=O)c1ccc(CO)cc1 + Cl (hydrogen chloride) -> CS(=O)(=O)c1ccc(CCl)cc1 + O (water): ΔH -22.9 kJ/mol
  broken: C-O in CS(=O)(=O)c1ccc(CO)cc1 339.0, Cl-H in Cl (hydrogen chloride) 431.1
  formed: C-Cl in CS(=O)(=O)c1ccc(CCl)cc1 296.6, O-H in O (water) 496.4